Computed effects of one substituent (isolated molecules, 298.15 K, machine-learned potential, ±2 kJ/mol)

Bond dissociation enthalpy:

substituent: molecule, product, bond dissociation enthalpy (kJ/mol)
benzyl: NCCCc1cccc(Cc2ccccc2)c1, NCCCc1[c]ccc(Cc2ccccc2)c1 + [H], 471.6
methoxycarbonyl: COC(=O)c1cccc(CCCN)c1, COC(=O)c1cc[c]c(CCCN)c1 + [H], 471.2
H: NCCCc1ccccc1, NCCCc1[c]cccc1 + [H], 471.3
cyano: N#Cc1cccc(CCCN)c1, N#Cc1cc[c]c(CCCN)c1 + [H], 471.8
dimethylamino: CN(C)c1cccc(CCCN)c1, CN(C)c1cc[c]c(CCCN)c1 + [H], 474.7

Deprotonation enthalpy:

substituent: molecule, product, deprotonation enthalpy (kJ/mol)
carboxy: CC(=O)NCC(=O)N(C)CC(=O)O, CC(=O)N[CH-]C(=O)N(C)CC(=O)O, 1437.4
phenyl: CC(=O)NCC(=O)N(C)Cc1ccccc1, CC(=O)N[CH-]C(=O)N(C)Cc1ccccc1, 1504.1
chloro: CC(=O)NCC(=O)N(C)CCl, CC(=O)N[CH-]C(=O)N(C)CCl, 1471.1
hydroxy: CC(=O)NCC(=O)N(C)CO, CC(=O)N[CH-]C(=O)N(C)CO, 1492.0
cyclobutyl: CC(=O)NCC(=O)N(C)CC1CCC1, CC(=O)N[CH-]C(=O)N(C)CC1CCC1, 1515.8

Hydrolysis of the C(=O)-N bond with O:

substituent: molecule, product, reaction enthalpy (kJ/mol)
ethynyl: C#CCNC(=O)CSC, C#CCN + CSCC(=O)O, 30.9
cyclopropyl: CSCC(=O)NCC1CC1, CSCC(=O)O + NCC1CC1, 40.1
methoxycarbonyl: COC(=O)CNC(=O)CSC, COC(=O)CN + CSCC(=O)O, 37.1
acetoxy: CSCC(=O)NCOC(C)=O, CC(=O)OCN + CSCC(=O)O, 22.0
dihydroxyboryl: CSCC(=O)NCB(O)O, CSCC(=O)O + NCB(O)O, 46.5